Conformers (computed, isolated molecules, atoms numbered as in the SMILES, hydrogens last, from a machine-learned potential, ±0.1 kcal/mol):

[SiH3]/C=C/C=N\Oc1ccccc1:

conformer	shape	ΔE (kcal/mol)
1	C2-C3-C4-N5 -180°; C4-N5-O6-C7 -180°; N5-O6-C7-C8 -1°	0.00
2	C2-C3-C4-N5 -4°; C4-N5-O6-C7 177°; N5-O6-C7-C8 167°	3.12

[SiH3]/C=C\C=N/Oc1ccccc1:

conformer	shape	ΔE (kcal/mol)
1	C2-C3-C4-N5 -177°; C4-N5-O6-C7 177°; N5-O6-C7-C8 -4°	0.00
2	C2-C3-C4-N5 180°; C4-N5-O6-C7 177°; N5-O6-C7-C8 167°	0.35

[SiH3]/C=C\C=N\Oc1ccccc1:

conformer	shape	ΔE (kcal/mol)
1	C2-C3-C4-N5 180°; C4-N5-O6-C7 -179°; N5-O6-C7-C8 -178°	0.00
2	C2-C3-C4-N5 13°; C4-N5-O6-C7 -177°; N5-O6-C7-C8 -175°	0.95

[SiH3]/C=C/C=N/S:

conformer	shape	ΔE (kcal/mol)
1	C2-C3-C4-N5 -180°; C4-N5-S6-H13 -180°	0.00
2	C2-C3-C4-N5 0°; C4-N5-S6-H13 179°	2.73
3	C2-C3-C4-N5 -1°; C4-N5-S6-H13 -180°	4.23